Tautomeric equilibria, calculated (isolated molecules, 298.15 K, ±1.2 to 3 kJ/mol):

tautomer A: tautomer B | ΔH (A to B) (kJ/mol) | ΔG (A to B) (kJ/mol)
CC(=O)Oc1cnccc1C(C)(C)C: C=C(O)Oc1cnccc1C(C)(C)C | 102 | 105
NC(=S)CC=O: NC(=S)C=CO | -13 | -10
NC(=S)CC=O: N=C(S)CC=O | 43 | 39
NC(=S)CC=O: NC(S)=CC=O | 13 | 11
NC(=S)CC=O: N=C(S)C=CO | 64 | 63
NC(=O)c1ccc([N+](=O)[O-])nn1: N=C(O)c1ccc([N+](=O)[O-])nn1 | 51 | 53
O=C1NC(CCl)C1C1CCC1: OC1=NC(CCl)C1C1CCC1 | 64 | 64
O=C1NC(CCl)C1C1CCC1: OC1=C(C2CCC2)C(CCl)N1 | 129 | 129
Cc1ccc(C(C=O)c2ccccc2)cc1: Cc1ccc(C(=CO)c2ccccc2)cc1 | 6 | 8
CCCN(C)C(=O)CO: CCCN(C)C(O)=CO | 110 | 109
CCCN(C)C(=O)CO: CCCN(C)C(O)C=O | 79 | 79
FC(F)(F)c1cc(Cc2ccccc2)ncn1: FC(F)(F)C1=CC(=Cc2ccccc2)NC=N1 | 48 | 48
FC(F)(F)c1cc(Cc2ccccc2)ncn1: FC(F)(F)C1=CC(=Cc2ccccc2)N=CN1 | 60 | 58
Cn1nnc2c([Si](C)(C)C)c(O)ccc21: Cn1nnc2c1C=CC(=O)C2[Si](C)(C)C | 34 | 31